Bond dissociation enthalpy by substituent (calculated, isolated molecules, 298.15 K, ±2 kJ/mol):

substituent: molecule | product | bond dissociation enthalpy (kJ/mol)
dimethylamino: CN(C)c1cccc(S)n1 | CN(C)c1[c]ccc(S)n1 + [H] | 469.5
phenyl: Sc1cccc(-c2ccccc2)n1 | Sc1cc[c]c(-c2ccccc2)n1 + [H] | 471.4
trifluoromethyl: FC(F)(F)c1cccc(S)n1 | FC(F)(F)c1[c]ccc(S)n1 + [H] | 482.8
cyano: N#Cc1cccc(S)n1 | N#Cc1[c]ccc(S)n1 + [H] | 483.4
methoxy: COc1cccc(S)n1 | COc1[c]ccc(S)n1 + [H] | 483.7